**Computed conformers (isolated molecules, atoms numbered as in the SMILES, hydrogens last, ±0.1 kcal/mol)**

**COC[C@H]1C[C@@H]1B(O)O**

conformer	shape	ΔE (kcal/mol)
1	C1-O2-C3-C4 -178°; O2-C3-C4-C5 -149°; C5-C6-B7-O8 154°; C6-B7-O8-H19 1°; C6-B7-O9-H20 -178°	0.00
2	C1-O2-C3-C4 -179°; O2-C3-C4-C5 -150°; C5-C6-B7-O8 -33°; C6-B7-O8-H19 -179°; C6-B7-O9-H20 179°	2.98
3	C1-O2-C3-C4 178°; O2-C3-C4-C5 84°; C5-C6-B7-O8 147°; C6-B7-O8-H19 -180°; C6-B7-O9-H20 -180°	3.09
4	C1-O2-C3-C4 -177°; O2-C3-C4-C5 -148°; C5-C6-B7-O8 150°; C6-B7-O8-H19 1°; C6-B7-O9-H20 1°	3.12
5	C1-O2-C3-C4 178°; O2-C3-C4-C5 84°; C5-C6-B7-O8 142°; C6-B7-O8-H19 0°; C6-B7-O9-H20 -2°	3.19

**COC[C@H]1C[C@H]1C(=O)O**

conformer	shape	ΔE (kcal/mol)
1	C1-O2-C3-C4 177°; O2-C3-C4-C5 -144°; C5-C6-C7-O8 19°; C6-C7-O9-H19 -179°	0.00
2	C1-O2-C3-C4 75°; O2-C3-C4-C5 -166°; C5-C6-C7-O8 20°; C6-C7-O9-H19 -180°	0.88
3	C1-O2-C3-C4 -178°; O2-C3-C4-C5 88°; C5-C6-C7-O8 21°; C6-C7-O9-H19 180°	1.16
4	C1-O2-C3-C4 -68°; O2-C3-C4-C5 -141°; C5-C6-C7-O8 16°; C6-C7-O9-H19 -179°	1.47
5	C1-O2-C3-C4 -73°; O2-C3-C4-C5 95°; C5-C6-C7-O8 21°; C6-C7-O9-H19 180°	1.73

**COC[C@H]1C[C@@H]1C(=O)O**

conformer	shape	ΔE (kcal/mol)
1	C1-O2-C3-C4 179°; O2-C3-C4-C5 -33°; C5-C6-C7-O8 -33°; C6-C7-O9-H19 180°	0.00
2	C1-O2-C3-C4 -178°; O2-C3-C4-C5 -149°; C5-C6-C7-O8 -31°; C6-C7-O9-H19 179°	0.28
3	C1-O2-C3-C4 69°; O2-C3-C4-C5 -162°; C5-C6-C7-O8 -29°; C6-C7-O9-H19 179°	0.74
4	C1-O2-C3-C4 -69°; O2-C3-C4-C5 -142°; C5-C6-C7-O8 -34°; C6-C7-O9-H19 180°	0.87
5	C1-O2-C3-C4 -68°; O2-C3-C4-C5 94°; C5-C6-C7-O8 -31°; C6-C7-O9-H19 -180°	1.00

**COC[C@H]1C[C@H]1C(C)=O**

conformer	shape	ΔE (kcal/mol)
1	C1-O2-C3-C4 177°; O2-C3-C4-C5 -141°; C5-C6-C7-C8 -171°	0.00
2	C1-O2-C3-C4 -68°; O2-C3-C4-C5 -140°; C5-C6-C7-C8 -172°	1.79
3	C1-O2-C3-C4 -177°; O2-C3-C4-C5 89°; C5-C6-C7-C8 -162°	2.00
4	C1-O2-C3-C4 -159°; O2-C3-C4-C5 -25°; C5-C6-C7-C8 -40°	4.22